## Reaction thermochemistry (calculated, gas phase, 298.15 K, ±0.6 kcal/mol)

reaction: reaction enthalpy (kcal/mol)
CS(=O)(=O)c1cnoc1 + ClCl ⇌ O=S(=O)(CCl)c1cnoc1 + Cl: -22.9
CS(=O)(=O)c1cnsc1 + ClCl ⇌ O=S(=O)(CCl)c1cnsc1 + Cl: -23.1